## Calculated reaction enthalpies from bond strengths (isolated molecules, 298.15 K, bond dissociation enthalpies in kJ/mol, ±2 kJ/mol)

CN(C)CNC(=O)NCC#N + N -> CN(C)CN + N#CCNC(N)=O: ΔH 32 kJ/mol
  broken: C-N in CN(C)CNC(=O)NCC#N 375, N-H in N 449
  formed: C-N in CN(C)CN 336, N-H in N#CCNC(N)=O 456

O=C(O)c1cc2ccc(CO)cc2o1 + S -> OCS + O=C(O)c1cc2ccccc2o1: ΔH 19 kJ/mol
  broken: C-C in O=C(O)c1cc2ccc(CO)cc2o1 417, S-H in S 380
  formed: C-S in OCS 305, C-H in O=C(O)c1cc2ccccc2o1 473